## Enthalpies of homolysis, computed (gas phase, 298.15 K, ±0.5 kcal/mol)

### O=S(=O)(CC1CC1)NCS

| bond | radicals formed | enthalpy of homolysis (kcal/mol) |
| --- | --- | --- |
| C-S | O=[S](=O)NCS + [CH2]C1CC1 | 73.5 |
| C-C | [CH2]S(=O)(=O)NCS + [CH]1CC1 | 101.6 |
| N-S | O=[S](=O)CC1CC1 + [NH]CS | 73.6 |
| C-N | [NH]S(=O)(=O)CC1CC1 + [CH2]S | 82.3 |
| C-S | [CH2]NS(=O)(=O)CC1CC1 + sulfanyl radical ([SH]) | 70.7 |
| C-H | O=S(=O)([CH]C1CC1)NCS + hydrogen atom ([H]) | 97.2 |
| C-H | O=S(=O)(C[C]1CC1)NCS + hydrogen atom ([H]) | 107.6 |
| C-H | O=S(=O)(CC1[CH]C1)NCS + hydrogen atom ([H]) | 109.1 |
| N-H | O=S(=O)(CC1CC1)[N]CS + hydrogen atom ([H]) | 102.6 |
| C-H | O=S(=O)(CC1CC1)N[CH]S + hydrogen atom ([H]) | 92.8 |
| S-H | O=S(=O)(CC1CC1)NC[S] + hydrogen atom ([H]) | 88.9 |

### C=CC(C)CCc1ccccc1

| bond | radicals formed | enthalpy of homolysis (kcal/mol) |
| --- | --- | --- |
| C-C | vinyl radical ([CH]=C) + C[CH]CCc1ccccc1 | 99.8 |
| C-C | C=C[CH]CCc1ccccc1 + methyl radical ([CH3]) | 75.5 |
| C-C | C=C[CH]C + [CH2]Cc1ccccc1 | 74.8 |
| C-C | [CH2]C(C)C=C + benzyl radical ([CH2]c1ccccc1) | 78.4 |
| C-C | [CH2]CC(C)C=C + phenyl radical ([c]1ccccc1) | 103.2 |
| C-H | [CH]=CC(C)CCc1ccccc1 + hydrogen atom ([H]) | 111.3 |
| C-H | C=[C]C(C)CCc1ccccc1 + hydrogen atom ([H]) | 107.7 |
| C-H | C=C[C](C)CCc1ccccc1 + hydrogen atom ([H]) | 83.6 |
| C-H | [CH2]C(C=C)CCc1ccccc1 + hydrogen atom ([H]) | 101.9 |
| C-H | C=CC(C)[CH]Cc1ccccc1 + hydrogen atom ([H]) | 99.4 |
| C-H | C=CC(C)C[CH]c1ccccc1 + hydrogen atom ([H]) | 89.2 |
| C-H | C=CC(C)CCc1[c]cccc1 + hydrogen atom ([H]) | 112.2 |
| C-H | C=CC(C)CCc1c[c]ccc1 + hydrogen atom ([H]) | 112.4 |
| C-H | C=CC(C)CCc1cc[c]cc1 + hydrogen atom ([H]) | 112.8 |

### CS(=O)(=O)N1CCC(Cc2ccccc2)C1

| bond | radicals formed | enthalpy of homolysis (kcal/mol) |
| --- | --- | --- |
| C-S | methyl radical ([CH3]) + O=[S](=O)N1CCC(Cc2ccccc2)C1 | 73.3 |
| N-S | C[S](=O)=O + c1ccc(CC2CC[N]C2)cc1 | 70.2 |
| C-C | CS(=O)(=O)N1C[CH]CC1 + benzyl radical ([CH2]c1ccccc1) | 76.8 |
| C-C | [CH2]C1CCN(S(C)(=O)=O)C1 + phenyl radical ([c]1ccccc1) | 103.8 |
| C-H | [CH2]S(=O)(=O)N1CCC(Cc2ccccc2)C1 + hydrogen atom ([H]) | 103.4 |
| C-H | CS(=O)(=O)N1[CH]CC(Cc2ccccc2)C1 + hydrogen atom ([H]) | 93.2 |
| C-H | CS(=O)(=O)N1C[CH]C(Cc2ccccc2)C1 + hydrogen atom ([H]) | 98.8 |
| C-H | CS(=O)(=O)N1CC[C](Cc2ccccc2)C1 + hydrogen atom ([H]) | 96.0 |
| C-H | CS(=O)(=O)N1CCC([CH]c2ccccc2)C1 + hydrogen atom ([H]) | 89.1 |
| C-H | CS(=O)(=O)N1CCC(Cc2[c]cccc2)C1 + hydrogen atom ([H]) | 112.2 |
| C-H | CS(=O)(=O)N1CCC(Cc2c[c]ccc2)C1 + hydrogen atom ([H]) | 112.4 |
| C-H | CS(=O)(=O)N1CCC(Cc2cc[c]cc2)C1 + hydrogen atom ([H]) | 112.8 |
| C-H | CS(=O)(=O)N1[CH]C(Cc2ccccc2)CC1 + hydrogen atom ([H]) | 93.2 |

### COC(=O)CC(N)CC(C)(C)C

| bond | radicals formed | enthalpy of homolysis (kcal/mol) |
| --- | --- | --- |
| C-O | methyl radical ([CH3]) + CC(C)(C)CC(N)CC([O])=O | 87.7 |
| C-O | methoxy radical (C[O]) + CC(C)(C)CC(N)C[C]=O | 100.4 |
| C-C | CO[C]=O + [CH2]C(N)CC(C)(C)C | 94.8 |
| C-C | [CH2]C(=O)OC + CC(C)(C)C[CH]N | 78.1 |
| C-N | COC(=O)C[CH]CC(C)(C)C + amino radical ([NH2]) | 84.8 |
| C-C | COC(=O)C[CH]N + [CH2]C(C)(C)C | 80.4 |
| C-C | [CH2]C(N)CC(=O)OC + tert-butyl radical (C[C](C)C) | 84.4 |
| C-C | COC(=O)CC(N)C[C](C)C + methyl radical ([CH3]) | 84.4 |
| C-H | [CH2]OC(=O)CC(N)CC(C)(C)C + hydrogen atom ([H]) | 99.9 |
| C-H | COC(=O)[CH]C(N)CC(C)(C)C + hydrogen atom ([H]) | 94.1 |
| C-H | COC(=O)C[C](N)CC(C)(C)C + hydrogen atom ([H]) | 89.1 |
| N-H | COC(=O)CC([NH])CC(C)(C)C + hydrogen atom ([H]) | 100.1 |
| C-H | COC(=O)CC(N)[CH]C(C)(C)C + hydrogen atom ([H]) | 99.8 |
| C-H | [CH2]C(C)(C)CC(N)CC(=O)OC + hydrogen atom ([H]) | 101.4 |

### CSC(=O)CC(=O)c1ccc(Cl)cc1

| bond | radicals formed | enthalpy of homolysis (kcal/mol) |
| --- | --- | --- |
| C-S | methyl radical ([CH3]) + O=C([S])CC(=O)c1ccc(Cl)cc1 | 77.9 |
| C-S | C[S] + O=[C]CC(=O)c1ccc(Cl)cc1 | 75.8 |
| C-C | CS[C]=O + [CH2]C(=O)c1ccc(Cl)cc1 | 75.9 |
| C-C | [CH2]C(=O)SC + O=[C]c1ccc(Cl)cc1 | 77.8 |
| C-C | CSC(=O)C[C]=O + Clc1cc[c]cc1 | 99.6 |
| C-Cl | CSC(=O)CC(=O)c1cc[c]cc1 + chlorine atom ([Cl]) | 96.9 |
| C-H | [CH2]SC(=O)CC(=O)c1ccc(Cl)cc1 + hydrogen atom ([H]) | 95.9 |
| C-H | CSC(=O)[CH]C(=O)c1ccc(Cl)cc1 + hydrogen atom ([H]) | 94.3 |
| C-H | CSC(=O)CC(=O)c1[c]cc(Cl)cc1 + hydrogen atom ([H]) | 112.8 |
| C-H | CSC(=O)CC(=O)c1c[c]c(Cl)cc1 + hydrogen atom ([H]) | 114.6 |

### CC(=O)OC1CCC(=O)C(F)C1

| bond | radicals formed | enthalpy of homolysis (kcal/mol) |
| --- | --- | --- |
| C-C | methyl radical ([CH3]) + O=[C]OC1CCC(=O)C(F)C1 | 94.6 |
| C-O | acetyl radical (C[C]=O) + [O]C1CCC(=O)C(F)C1 | 101.2 |
| C-O | CC([O])=O + O=C1CC[CH]CC1F | 89.8 |
| C-F | CC(=O)OC1C[CH]C(=O)CC1 + fluorine atom ([F]) | 102.3 |
| C-H | [CH2]C(=O)OC1CCC(=O)C(F)C1 + hydrogen atom ([H]) | 98.5 |
| C-H | CC(=O)O[C]1CCC(=O)C(F)C1 + hydrogen atom ([H]) | 99.8 |
| C-H | CC(=O)OC1[CH]CC(=O)C(F)C1 + hydrogen atom ([H]) | 100.7 |
| C-H | CC(=O)OC1C[CH]C(=O)C(F)C1 + hydrogen atom ([H]) | 92.9 |
| C-H | CC(=O)OC1CCC(=O)[C](F)C1 + hydrogen atom ([H]) | 88.3 |
| C-H | CC(=O)OC1[CH]C(F)C(=O)CC1 + hydrogen atom ([H]) | 100.7 |